**Calculated enthalpies of homolysis (gas phase, 298.15 K, ±0.019 eV)**

NC(=S)NCF

| bond | radicals formed | enthalpy of homolysis (eV) |
| --- | --- | --- |
| C-N | [NH]C(N)=S + [CH2]F | 3.711 |
| C-N | N[C]=S + [NH]CF | 3.938 |
| C-N | amino radical ([NH2]) + FCN[C]=S | 4.110 |
| N-H | [NH]C(=S)NCF + hydrogen atom ([H]) | 4.220 |
| C-H | NC(=S)N[CH]F + hydrogen atom ([H]) | 4.264 |
| N-H | NC(=S)[N]CF + hydrogen atom ([H]) | 4.319 |
| C-F | [CH2]NC(N)=S + fluorine atom ([F]) | 4.695 |

NC(=S)NCO

| bond | radicals formed | enthalpy of homolysis (eV) |
| --- | --- | --- |
| C-N | [NH]C(N)=S + [CH2]O | 3.621 |
| C-O | [CH2]NC(N)=S + hydroxyl radical ([OH]) | 4.021 |
| C-N | N[C]=S + [NH]CO | 4.065 |
| C-N | amino radical ([NH2]) + OCN[C]=S | 4.114 |
| C-H | NC(=S)N[CH]O + hydrogen atom ([H]) | 4.189 |
| N-H | [NH]C(=S)NCO + hydrogen atom ([H]) | 4.199 |
| N-H | NC(=S)[N]CO + hydrogen atom ([H]) | 4.354 |
| O-H | NC(=S)NC[O] + hydrogen atom ([H]) | 4.704 |

NC(=S)NOc1ccccc1

| bond | radicals formed | enthalpy of homolysis (eV) |
| --- | --- | --- |
| N-O | [NH]C(N)=S + phenoxy radical ([O]c1ccccc1) | 1.246 |
| C-O | NC(=S)N[O] + phenyl radical ([c]1ccccc1) | 2.999 |
| C-N | N[C]=S + [NH]Oc1ccccc1 | 3.248 |
| N-H | NC(=S)[N]Oc1ccccc1 + hydrogen atom ([H]) | 3.609 |
| C-N | amino radical ([NH2]) + S=[C]NOc1ccccc1 | 4.101 |
| N-H | [NH]C(=S)NOc1ccccc1 + hydrogen atom ([H]) | 4.358 |
| C-H | NC(=S)NOc1c[c]ccc1 + hydrogen atom ([H]) | 4.893 |
| C-H | NC(=S)NOc1cc[c]cc1 + hydrogen atom ([H]) | 4.933 |
| C-H | NC(=S)NOc1[c]cccc1 + hydrogen atom ([H]) | 4.975 |

NC(=S)N[N+](=O)[O-]

| bond | radicals formed | enthalpy of homolysis (eV) |
| --- | --- | --- |
| N-N | [NH]C(N)=S + O=[N+][O-] | 1.644 |
| N-H | NC(=S)[N][N+](=O)[O-] + hydrogen atom ([H]) | 3.839 |
| C-N | N[C]=S + [NH][N+](=O)[O-] | 3.884 |
| C-N | amino radical ([NH2]) + O=[N+]([O-])N[C]=S | 4.218 |
| N-H | [NH]C(=S)N[N+](=O)[O-] + hydrogen atom ([H]) | 4.296 |